## Computed geometry and vibrations (gas phase, Å, at the energy minimum)

### CN(C)N1CCC(S(C)(=O)=O)CC1, C8H18N2O2S

31
CN(C)N1CCC(S(C)(=O)=O)CC1 C8H18N2O2S
C -0.843 3.322 -0.057
N -0.062 2.450 -0.912
C 1.299 2.946 -1.070
N -0.154 1.108 -0.430
C 0.754 0.778 0.664
C 0.375 -0.580 1.238
C 0.441 -1.625 0.131
S 0.088 -3.273 0.714
C -1.589 -3.235 1.275
O 0.920 -3.515 1.859
O 0.148 -4.156 -0.415
C -0.412 -1.225 -1.067
C -0.012 0.169 -1.531
H -0.441 3.402 0.963
H -0.853 4.320 -0.492
H -1.860 2.943 -0.005
H 1.816 3.117 -0.117
H 1.883 2.247 -1.667
H 1.254 3.891 -1.606
H 0.670 1.543 1.435
H 1.804 0.747 0.332
H -0.640 -0.516 1.633
H 1.047 -0.853 2.051
H 1.482 -1.744 -0.191
H -2.251 -2.997 0.448
H -1.783 -4.242 1.635
H -1.687 -2.523 2.089
H -0.289 -1.947 -1.873
H -1.466 -1.200 -0.783
H -0.660 0.508 -2.336
H 1.021 0.140 -1.916

Vibrational wavenumbers, cm⁻¹: 45, 57, 105, 132, 170, 198, 209, 229, 248, 255, 277, 280, 318, 343, 384, 407, 420, 453, 480, 497, 506, 531, 581, 713, 763, 834, 845, 895, 920, 956, 970, 972, 1012, 1020, 1043, 1053, 1094, 1113, 1129, 1134, 1168, 1176, 1187, 1210, 1256, 1259, 1285, 1292, 1307, 1318, 1331, 1352, 1364, 1371, 1379, 1390, 1414, 1438, 1460, 1463, 1464, 1484, 1487, 1497, 1498, 1505, 1509, 1517, 1520, 2930, 2945, 2960, 2973, 3028, 3050, 3053, 3067, 3084, 3088, 3092, 3114, 3115, 3116, 3131, 3145, 3169, 3182
Zero-point energy: 7.360 eV
Entropy at 298.15 K (vibrations below 60 cm^-1 counted as 60): 484.6 J/(mol K)
Rotational constants (GHz): 1.825, 0.335, 0.326

### CN(C)N1CCC(S)CC1, C7H16N2S

26
CN(C)N1CCC(S)CC1 C7H16N2S
C 1.323 -0.590 -2.228
N 1.695 -0.339 -0.843
C 2.651 0.746 -0.747
N 0.595 -0.082 0.033
C 0.002 -1.334 0.471
C -0.984 -1.070 1.600
C -2.054 -0.081 1.160
S -3.259 0.275 2.470
C -1.407 1.180 0.602
C -0.421 0.820 -0.500
H 0.562 -1.367 -2.275
H 2.204 -0.950 -2.755
H 0.951 0.301 -2.750
H 2.938 0.874 0.292
H 3.531 0.486 -1.335
H 2.261 1.701 -1.129
H -0.520 -1.848 -0.354
H 0.812 -1.979 0.805
H -1.445 -2.004 1.922
H -0.443 -0.653 2.452
H -2.663 -0.542 0.376
H -2.380 0.819 3.322
H -0.875 1.695 1.404
H -2.171 1.856 0.218
H 0.068 1.721 -0.872
H -0.971 0.367 -1.340

Vibrational wavenumbers, cm⁻¹: 72, 105, 174, 202, 205, 246, 264, 272, 278, 301, 336, 408, 422, 459, 488, 504, 576, 730, 769, 826, 887, 921, 924, 948, 1008, 1018, 1044, 1052, 1090, 1113, 1133, 1149, 1172, 1187, 1210, 1255, 1262, 1286, 1294, 1301, 1322, 1330, 1368, 1376, 1382, 1413, 1437, 1459, 1476, 1487, 1490, 1497, 1504, 1508, 1516, 1520, 2693, 2923, 2940, 2960, 2973, 3029, 3041, 3046, 3083, 3085, 3087, 3099, 3102, 3110, 3130, 3144
Zero-point energy: 6.287 eV
Entropy at 298.15 K (vibrations below 60 cm^-1 counted as 60): 424.4 J/(mol K)
Rotational constants (GHz): 2.990, 0.539, 0.515